# Tautomers (calculated, isolated molecules, 298.15 K, machine-learned potential, ±0.7 kcal/mol)

| tautomer A | tautomer B | ΔH (A to B) (kcal/mol) | ΔG (A to B) (kcal/mol) | B at equilibrium (%) |
| --- | --- | --- | --- | --- |
| C=CC(OC(=O)CSC)SC | C=CC(OC(O)=CSC)SC | 25.8 | 25.6 | <1 |
| C=CC(OC(=O)CSC)c1ccc(C)cc1 | C=CC(OC(O)=CSC)c1ccc(C)cc1 | 21.2 | 21.4 | <1 |
| C=CC(OC(=O)C[N+](=O)[O-])Oc1ccccc1 | C=CC(OC(=O)C=[N+]([O-])O)Oc1ccccc1 | 6.0 | 6.8 | <1 |
| C=CC(OC(=O)C[N+](=O)[O-])Oc1ccccc1 | C=CC(OC(O)=C[N+](=O)[O-])Oc1ccccc1 | 10.8 | 12.0 | <1 |
| C=CC(OC(=O)C[SiH3])OC(F)(F)F | C=CC(OC(O)=C[SiH3])OC(F)(F)F | 23.5 | 23.7 | <1 |
| C=CC(OC(=O)Cc1ccc(C#N)cc1)S(C)=O | C=CC(OC(O)=Cc1ccc(C#N)cc1)S(C)=O | 15.7 | 16.0 | <1 |
| C=CC(OC(=O)Cc1ccc(C)cc1)C(=C)C | C=CC(OC(O)=Cc1ccc(C)cc1)C(=C)C | 23.5 | 23.4 | <1 |